A relaxed molecule, calculated positions (Å). Atoms in the order of the SMILES, hydrogens last

**C/N=N/CCC(C)=O**

Bonds of each atom but hydrogen, with their lengths:
C1: N2 1.460, H9 1.088, H10 1.088, H11 1.090
N2: C1 1.460, N3 1.239
N3: N2 1.239, C4 1.463
C4: N3 1.463, C5 1.517, H12 1.090, H13 1.089
C5: C4 1.517, C6 1.512, H14 1.094, H15 1.094
C6: C5 1.512, C7 1.507, O8 1.212
C7: C6 1.507, H16 1.091, H17 1.085, H18 1.090
O8: C6 1.212

Angles: C1–N2–N3 113°, N2–N3–C4 113°, N3–C4–C5 108°, C4–C5–C6 113°, C5–C6–C7 116°, C5–C6–O8 122°, C7–C6–O8 122°

N2=N3 E: C1 and C4 on opposite sides

18
C/N=N/CCC(C)=O
C 2.569 1.298 -2.324
N 1.377 0.523 -1.991
N 1.446 0.003 -0.868
C 0.247 -0.764 -0.530
C -0.405 -0.128 0.683
C -1.554 -0.948 1.225
C -2.383 -0.303 2.306
O -1.791 -2.063 0.814
H 2.256 2.320 -2.529
H 2.987 0.889 -3.242
H 3.303 1.271 -1.519
H 0.568 -1.775 -0.279
H -0.437 -0.805 -1.377
H 0.329 -0.003 1.484
H -0.765 0.877 0.446
H -1.742 0.030 3.123
H -3.123 -1.006 2.673
H -2.880 0.581 1.906